**Conformers (computed, gas phase, atoms numbered as in the SMILES, hydrogens last, from a machine-learned potential, ±0.4 kJ/mol)**

COB(O)c1ccccc1N(CN)CP(C)C:

conformer	shape	energy above the lowest (kJ/mol)
1	C1-O2-B3-O4 0°; O2-B3-O4-H21 178°; O2-B3-C5-C6 -38°; C9-C10-N11-C12 -70°; C10-N11-C12-N13 -62°; hydrogen bond O4-H···N13 1.90 Å	0.00
2	C1-O2-B3-O4 -180°; O2-B3-O4-H21 -2°; O2-B3-C5-C6 -71°; C9-C10-N11-C12 99°; C10-N11-C12-N13 -68°	12.74
3	C1-O2-B3-O4 -179°; O2-B3-O4-H21 1°; O2-B3-C5-C6 62°; C9-C10-N11-C12 -110°; C10-N11-C12-N13 73°	17.56
4	C1-O2-B3-O4 -1°; O2-B3-O4-H21 2°; O2-B3-C5-C6 -137°; C9-C10-N11-C12 -145°; C10-N11-C12-N13 -135°; hydrogen bond N13-H···O2 2.23 Å	27.99
5	C1-O2-B3-O4 5°; O2-B3-O4-H21 -1°; O2-B3-C5-C6 -138°; C9-C10-N11-C12 -36°; C10-N11-C12-N13 -59°	35.94

CCOc1c(C#Cc2ccccc2)ccc2c1CCCCC2:

conformer	shape	energy above the lowest (kJ/mol)
1	C1-C2-O3-C4 -172°; C2-O3-C4-C5 82°	0.00
2	C1-C2-O3-C4 174°; C2-O3-C4-C5 -80°	0.23
3	C1-C2-O3-C4 171°; C2-O3-C4-C5 -80°	0.26
4	C1-C2-O3-C4 -176°; C2-O3-C4-C5 85°	4.10
5	C1-C2-O3-C4 78°; C2-O3-C4-C5 -102°	7.02

CS/C=C(\C1CCC1)C1CC1:

conformer	shape	energy above the lowest (kJ/mol)
1	C1-S2-C3-C4 -151°; C3-C4-C5-C6 151°; C3-C4-C9-C10 -25°	0.00
2	C1-S2-C3-C4 -160°; C3-C4-C5-C6 151°; C3-C4-C9-C10 -25°	0.02
3	C1-S2-C3-C4 157°; C3-C4-C5-C6 -154°; C3-C4-C9-C10 -96°	0.64
4	C1-S2-C3-C4 161°; C3-C4-C5-C6 -166°; C3-C4-C9-C10 -23°	0.69
5	C1-S2-C3-C4 -176°; C3-C4-C5-C6 -55°; C3-C4-C9-C10 100°	8.92